Distorted molecules: calculated forces (eV/Å, ±0.009) and positions (Å); atoms in the order of the SMILES, hydrogens last

O=C(O)CC(=O)OCc1ccc(C(F)(F)F)cc1:

Energy above the relaxed shape: 0.719 eV

atom Fx Fy Fz x y z
O1 0.769 -0.079 -0.586 5.636 -0.971 0.113
C2 0.240 -0.450 -0.087 4.580 -0.646 0.558
O3 -1.496 0.671 0.628 4.336 -0.706 1.849
C4 0.945 -0.636 -2.227 3.446 -0.261 -0.359
C5 -3.186 0.837 1.437 2.354 0.522 0.184
O6 1.043 -0.056 -0.911 1.959 0.498 1.354
O7 0.270 0.022 -0.061 1.665 1.204 -0.747
C8 0.949 0.357 0.705 0.452 1.926 -0.319
C9 -0.605 -0.551 -0.717 -0.728 1.021 -0.228
C10 1.948 1.272 -3.284 -1.247 0.602 1.033
C11 -2.475 -1.830 1.804 -2.281 -0.238 1.035
C12 1.143 0.071 0.375 -2.910 -0.681 -0.119
C13 -1.368 1.420 -1.095 -4.066 -1.594 -0.053
F14 0.002 0.000 0.253 -5.208 -0.855 -0.158
F15 0.340 -0.704 0.083 -4.126 -2.412 -1.098
F16 0.116 -0.884 0.703 -4.155 -2.252 1.067
C17 -1.000 -0.465 -3.092 -2.408 -0.276 -1.325
C18 -0.436 -0.207 5.142 -1.321 0.565 -1.454
H19 0.676 -0.358 0.398 3.416 -0.334 1.957
H20 -0.281 -0.452 0.756 3.876 0.265 -1.247
H21 0.282 0.925 0.553 3.026 -1.220 -0.787
H22 0.092 -0.139 -0.133 0.314 2.683 -1.085
H23 -0.281 -0.477 -0.439 0.694 2.450 0.627
H24 0.513 0.399 1.550 -0.716 0.917 1.868
H25 0.190 0.179 -0.436 -2.673 -0.600 1.995
H26 0.569 0.266 1.383 -2.909 -0.604 -2.288
H27 1.039 0.873 -2.702 -0.999 0.913 -2.346

CC(C)(C)C1=C[C@@H](C(N)=O)C1:

Energy above the relaxed shape: 0.384 eV

atom Fx Fy Fz x y z
C1 -1.871 1.035 1.294 2.242 0.888 0.503
C2 0.337 -0.539 -0.134 1.307 -0.318 0.479
C3 1.333 0.695 0.095 1.698 -1.221 -0.698
C4 2.278 0.744 0.841 1.402 -1.127 1.770
C5 -1.296 -0.316 -0.415 -0.104 0.086 0.344
C6 -1.604 -0.540 -0.069 -0.751 1.253 0.261
C7 3.363 -0.592 -1.229 -2.197 0.631 0.153
C8 -0.548 0.232 2.129 -2.921 0.793 -1.170
N9 -0.555 -0.064 -0.991 -2.166 1.129 -2.227
O10 -0.136 -0.083 -0.834 -4.131 0.655 -1.169
C11 0.436 1.280 -0.643 -1.401 -0.774 0.239
H12 0.995 -0.305 0.012 3.250 0.596 0.648
H13 0.128 -0.076 0.023 2.130 1.485 -0.403
H14 0.475 -0.567 -0.999 1.937 1.539 1.382
H15 -0.996 0.205 -0.271 2.763 -1.552 -0.552
H16 -0.504 -0.886 -0.001 1.063 -2.069 -0.766
H17 0.139 -0.081 0.126 1.618 -0.670 -1.641
H18 -0.220 -0.138 -0.333 1.194 -0.511 2.658
H19 -0.784 0.201 -0.222 2.463 -1.466 1.918
H20 -0.792 -0.717 -0.140 0.806 -2.003 1.790
H21 0.273 0.455 0.040 -0.455 2.279 0.271
H22 -1.040 0.267 0.665 -2.797 0.798 1.000
H23 0.154 -0.007 -0.093 -1.173 1.187 -2.141
H24 0.471 0.037 0.377 -2.637 1.144 -3.127
H25 -0.059 -0.390 0.365 -1.663 -1.339 1.112
H26 0.024 0.149 0.404 -1.490 -1.380 -0.677

C[Si](C)(C)O/C=C/C#N:

Energy above the relaxed shape: 6.193 eV

atom Fx Fy Fz x y z
C1 -1.275 -1.250 11.949 0.248 2.566 -0.140
Si2 2.487 -2.227 0.506 0.275 0.816 0.396
C3 0.411 7.028 2.701 2.017 -0.015 0.312
C4 -1.613 10.756 -0.213 -0.451 0.280 2.024
O5 0.318 7.535 -0.810 -0.420 -0.092 -0.816
C6 -1.778 -8.470 -0.011 -0.766 -1.232 -1.010
C7 4.676 -3.756 10.986 -1.543 -1.807 -2.055
C8 -0.016 -11.014 0.732 -1.676 -3.191 -1.954
N9 -0.122 10.305 -0.934 -1.681 -4.505 -1.833
H10 -1.440 -2.447 -1.846 0.840 3.322 0.712
H11 5.737 2.442 -9.739 0.702 2.814 -0.872
H12 -3.352 1.171 -0.129 -0.649 3.022 -0.131
H13 0.483 -0.751 -0.609 2.480 0.368 -0.578
H14 0.308 -2.982 0.330 2.034 -0.990 0.584
H15 -1.652 -2.093 -2.345 2.661 0.661 1.222
H16 -0.385 -5.727 1.408 -0.410 -0.656 2.247
H17 -0.302 -1.712 -1.653 0.010 0.969 2.878
H18 1.611 -2.473 0.158 -1.490 0.917 2.012
H19 -1.250 0.013 -1.601 -0.329 -1.897 -0.162
H20 -2.848 5.652 -8.879 -1.743 -1.335 -2.795